Electron affinities of radicals, calculated (gas phase, 298.15 K, machine-learned potential, ±2 kJ/mol)

radical: anion | electron affinity (kJ/mol)
- CN(C)c1cc(C[O])on1: CN(C)c1cc(C[O-])on1 | 232